Computed reaction energies (gas phase, 298.15 K, machine-learned potential, ±0.5 kcal/mol)

| reaction | ΔH (kcal/mol) | ΔG (kcal/mol) | log10 K |
| --- | --- | --- | --- |
| NC(N)C(=O)O + CO = COC(=O)C(N)N + O | -3.8 | -3.1 | 2.3 |
| NC(N)C(=O)O + C = CC(N)N + O=CO | 8.5 | 6.2 | -4.5 |
| NC(N)C(=O)O + C = CC(=O)O + NCN | 4.7 | 2.0 | -1.5 |
| NC(N)C(=O)O = NCN + O=C=O | -4.4 | -15.1 | 11.1 |
| NC(N)C(=O)O + CN = CNC(=O)C(N)N + O | -9.3 | -9.0 | 6.6 |
| NC(N)C(=O)O + ClCl = NC(N)(Cl)C(=O)O + Cl | -32.5 | -32.3 | 23.7 |